Computed positions (Å), relaxed positions (Å), forces (kcal/mol/Å, ±0.2) and work on the way back, half of force times distance (kcal/mol), a distorted molecule. Atoms in the order of the SMILES, hydrogens last

## O=C[C@@H](/C=C/B(O)O)OC(F)(F)F

atom x y z x0 y0 z0 Fx Fy Fz work
O1 1.183 2.647 -1.396 1.183 2.647 -1.396 0.1 0.3 -0.2 0.0
C2 1.393 1.490 -1.151 1.393 1.490 -1.151 0.0 -0.6 0.4 0.0
C3 0.895 0.827 0.129 0.895 0.827 0.129 0.0 0.2 -0.3 0.0
C4 -0.551 0.483 -0.055 -0.551 0.483 -0.055 -6.0 -1.5 -0.8 0.0
C5 -1.061 -0.751 -0.015 -1.061 -0.751 -0.015 -18.1 -17.3 -1.3 0.0
B6 -2.615 -1.114 -0.230 -2.580 -1.010 -0.235 58.2 173.3 -7.6 10.0
O7 -3.391 0.064 -0.471 -3.391 0.064 -0.471 12.4 -40.8 6.0 0.0
O8 -3.010 -2.304 -0.175 -3.010 -2.304 -0.175 -45.3 -112.9 3.9 0.0
O9 1.637 -0.369 0.379 1.637 -0.369 0.379 0.8 -0.4 0.2 0.0
C10 2.789 -0.195 1.042 2.789 -0.195 1.042 -0.6 0.2 -0.5 0.0
F11 3.403 -1.358 1.118 3.403 -1.358 1.118 0.2 -0.2 0.2 0.0
F12 2.601 0.268 2.279 2.601 0.268 2.279 0.1 -0.1 0.4 0.0
F13 3.601 0.676 0.428 3.601 0.676 0.428 0.3 0.2 -0.1 0.0
H14 1.921 0.816 -1.847 1.921 0.816 -1.847 -0.2 0.1 0.1 0.0
H15 1.012 1.533 0.953 1.012 1.533 0.953 0.1 -0.1 0.0 0.0
H16 -1.183 1.340 -0.257 -1.183 1.340 -0.257 0.0 -0.1 0.0 0.0
H17 -0.397 -1.583 0.183 -0.397 -1.583 0.183 3.9 1.2 0.5 0.0
H18 -4.317 -0.138 -0.599 -4.317 -0.138 -0.599 -4.8 3.6 -1.2 0.0
H19 -3.948 -2.435 -0.314 -3.948 -2.435 -0.314 -1.1 -5.1 0.4 0.0

Sum of the work: 10.0 kcal/mol. Energy above the relaxed shape: 9.3 kcal/mol